Computed bond lengths and angles (isolated molecules, atoms numbered as in the SMILES, hydrogens last)

NNc1ccnn1C(=O)O[C@H]1CC[C@@H](C(=O)O)C1:

bond	length (Å)
N1-N2	1.410
N2-C3	1.372
C3:C4	1.370
C4:C5	1.417
C5:N6	1.314
N6:N7	1.380
N7-C8	1.386
C8=O9	1.212
C8-O10	1.322
O10-C11	1.438
C11-C12	1.518
C12-C13	1.526
C13-C14	1.555
C14-C15	1.503
C15=O16	1.203
C15-O17	1.353
C14-C18	1.549
N7:C3	1.384
C18-C11	1.522

angle	value (degrees)
N1-N2-C3	113.9
N2-C3-C4	131.3
N2-C3-N7	122.1
C4-C3-N7	106.5
C3-C4-C5	104.4
C4-C5-N6	113.7
C5-N6-N7	103.6
N6-N7-C8	122.0
N6-N7-C3	111.8
C8-N7-C3	126.1
N7-C8-O9	122.5
N7-C8-O10	111.7
O9-C8-O10	125.8
C8-O10-C11	115.2

NNc1ccsn1:

bond	length (Å)
N1-N2	1.413
N2-C3	1.383
C3:C4	1.429
C4:C5	1.362
C5:S6	1.702
S6:N7	1.652
N7:C3	1.316

angle	value (degrees)
N1-N2-C3	118.0
N2-C3-C4	122.9
N2-C3-N7	120.6
C4-C3-N7	116.5
C3-C4-C5	109.7
C4-C5-S6	109.5
C5-S6-N7	95.2
S6-N7-C3	109.1